**Geometry, calculated (isolated molecules, Å, at the energy minimum)**

36
C11H15FN2O5S2
C 0.863 -2.128 1.352
O -1.923 1.270 -1.586
O 1.627 0.058 -2.016
C 1.860 -2.141 0.382
C -0.872 0.502 -1.210
C -1.383 1.957 0.590
H 4.551 -2.490 2.413
C -0.644 0.654 0.302
N -2.957 3.242 -0.847
H 0.415 0.681 0.560
H -3.911 3.454 -0.619
C -2.516 1.973 -0.427
S -1.364 -0.673 1.282
H -0.788 1.857 -3.823
H -3.357 1.363 -0.111
H -0.710 -2.349 0.020
C 3.517 -2.390 2.114
H 2.763 -2.457 4.124
F -1.062 -0.804 -1.610
S 0.618 1.071 -2.119
N -0.509 -2.022 0.955
C 2.512 -2.368 3.077
H 0.884 1.498 -4.365
H -1.744 2.019 1.614
H -0.267 0.157 -4.087
O -1.115 -0.314 2.637
O 0.882 2.397 -1.638
H 1.605 -2.017 -0.661
C 1.181 -2.247 2.701
H 0.390 -2.239 3.436
C 0.036 1.153 -3.778
O -2.689 -0.891 0.803
C 3.189 -2.281 0.768
H 3.963 -2.288 0.015
H -2.334 4.004 -0.639
H -0.711 2.791 0.389

Structure: CS(=O)(=O)[C@]1(F)O[C@H](N)C[C@H]1S(=O)(=O)Nc1ccccc1

20
C5H9FO2S3
H 1.442 0.962 -2.502
S -1.384 0.080 -1.880
C 0.082 0.459 -0.895
H -1.070 -1.199 -2.117
C 0.236 -0.358 0.390
O -0.291 -0.394 2.967
C 1.400 0.296 -1.643
H -3.027 -0.306 2.278
O -1.017 1.581 1.637
C 2.486 0.604 -0.625
S 1.930 -0.142 0.945
H 1.491 -0.732 -1.996
H -0.046 1.499 -0.591
C -2.384 -0.637 1.465
F -0.050 -1.693 0.154
H -2.235 -1.711 1.506
H 3.447 0.170 -0.887
S -0.845 0.165 1.772
H -2.771 -0.319 0.503
H 2.603 1.676 -0.481

Structure: CS(=O)(=O)[C@]1(F)SCC[C@H]1S